# Tautomeric equilibria, computed (isolated molecules, 298.15 K, from a machine-learned potential, ±0.018 eV)

tautomer A: tautomer B | ΔH (A to B) (eV) | ΔG (A to B) (eV)
CC(N)=C(N)O: CC(N)C(N)=O | -1.048 | -1.040
C=C(N)C(N)O: CC(N)C(N)=O | -1.061 | -1.079
CC(N)C(=N)O: CC(N)C(N)=O | -0.534 | -0.552
CC(=N)C(N)O: CC(N)C(N)=O | -0.806 | -0.804
CC(N)C=C(O)O: CC(N)CC(=O)O | -0.906 | -0.930
CC(N)=[N+]([O-])O: CC(N)[N+](=O)[O-] | -0.424 | -0.397
CN(C)C=C(N)C(N)O: CN(C)CC(N)C(N)=O | -0.996 | -1.011
CN(C)CC(N)=C(N)O: CN(C)CC(N)C(N)=O | -0.900 | -0.902
CN(C)CC(N)C(=N)O: CN(C)CC(N)C(N)=O | -0.508 | -0.525
CN(C)CC(=N)C(N)O: CN(C)CC(N)C(N)=O | -0.853 | -0.858
COC(O)=CC(N)CF: COC(=O)CC(N)CF | -0.903 | -0.947
COC(O)=CC(N)O: COC(=O)CC(N)O | -1.052 | -1.048
C=C(O)CC(N)COC: COCC(N)CC(C)=O | -0.364 | -0.437
COCC(N)C=C(C)O: COCC(N)CC(C)=O | -0.230 | -0.288
CSC(N)CC=C(O)O: CSC(N)CCC(=O)O | -0.948 | -0.978
CSC(N)CC=C(C)O: CSC(N)CCC(C)=O | -0.399 | -0.408
C=C(O)CCC(N)SC: CSC(N)CCC(C)=O | -0.585 | -0.569
CSCC(N)C=C(C)O: CSCC(N)CC(C)=O | -0.371 | -0.409
C=C(O)CC(N)CSC: CSCC(N)CC(C)=O | -0.490 | -0.544
N#CCC(N)C=CO: N#CCC(N)CC=O | -0.206 | -0.235